Reaction enthalpies from bond strengths, calculated (gas phase, 298.15 K, bond dissociation enthalpies in kcal/mol, ±0.5 kcal/mol)

CON1CCOC(C)C1 + water (O) -> methanol (CO) + CC1CN(O)CCO1: ΔH 6.1 kcal/mol
  broken: C-O in CON1CCOC(C)C1 54.7, O-H in water (O) 118.6
  formed: C-O in methanol (CO) 91.8, O-H in CC1CN(O)CCO1 75.4